## Reaction enthalpies from bond strengths (calculated, isolated molecules, 298.15 K, bond dissociation enthalpies in kcal/mol, machine-learned potential, ±0.6 kcal/mol)

CN(C)CPc1ccccc1 + CCl (chloromethane) → Cc1ccc(PCN(C)C)cc1 + Cl (hydrogen chloride): ΔH -9.9 kcal/mol
  broken: C-H in CN(C)CPc1ccccc1 112.7, C-Cl in CCl (chloromethane) 83.6
  formed: C-C in Cc1ccc(PCN(C)C)cc1 103.2, H-Cl in Cl (hydrogen chloride) 103.0